# Torsional profiles, computed (isolated molecules, the rest relaxed at each angle, atoms numbered as in the SMILES, hydrogens last, ±0.004 eV)

## CC(=O)/C=C/C[SiH3]

C4-C5-C6-Si7 angle (degrees): torsional energy (eV)
-120: 0.011
-60: 0.064
0: 0.084
60: 0.064
120: 0.011
180: 0.155

## C[Si](C)(C)c1ccccc1

C1-Si2-C5-C6 angle (degrees): torsional energy (eV)
-120: 0.000
-60: 0.000
0: 0.000
60: 0.000
120: 0.000
180: 0.000

## CC(C)c1ccc(-c2ccco2)[nH]1

C1-C2-C4-C5 angle (degrees): torsional energy (eV)
-120: 0.000
-60: 0.032
0: 0.001
60: 0.032
120: 0.000
180: 0.040